## Bond strengths, computed (isolated molecules, 298.15 K, from a machine-learned potential, ±0.5 kcal/mol)

### CC(=O)NCC=NO

| bond | radicals formed | bond dissociation enthalpy (kcal/mol) |
| --- | --- | --- |
| C-C | [CH3] (methyl radical) + O=[C]NCC=NO | 89.0 |
| C-N | C[C]=O (acetyl radical) + [NH]CC=NO | 96.8 |
| C-N | CC([NH])=O + [CH2]C=NO | 81.1 |
| C-C | [CH2]NC(C)=O + [CH]=NO | 90.6 |
| N-O | CC(=O)NCC=[N] + [OH] (hydroxyl radical) | 62.6 |
| C-H | [CH2]C(=O)NCC=NO + [H] (hydrogen atom) | 98.5 |
| N-H | CC(=O)[N]CC=NO + [H] (hydrogen atom) | 108.4 |
| C-H | CC(=O)N[CH]C=NO + [H] (hydrogen atom) | 78.0 |
| C-H | CC(=O)NC[C]=NO + [H] (hydrogen atom) | 106.0 |
| O-H | CC(=O)NCC=N[O] + [H] (hydrogen atom) | 84.7 |

### CC(=O)OC(C)=NO

| bond | radicals formed | bond dissociation enthalpy (kcal/mol) |
| --- | --- | --- |
| C-C | [CH3] (methyl radical) + CC(=NO)O[C]=O | 94.5 |
| C-O | C[C]=O (acetyl radical) + CC([O])=NO | 65.2 |
| C-O | CC([O])=O + C[C]=NO | 94.2 |
| C-C | CC(=O)O[C]=NO + [CH3] (methyl radical) | 103.8 |
| N-O | CC(=[N])OC(C)=O + [OH] (hydroxyl radical) | 64.5 |
| C-H | [CH2]C(=O)OC(C)=NO + [H] (hydrogen atom) | 98.8 |
| C-H | [CH2]C(=NO)OC(C)=O + [H] (hydrogen atom) | 90.5 |
| O-H | CC(=O)OC(C)=N[O] + [H] (hydrogen atom) | 87.9 |

### CC(=O)OC(CCc1ccccc1)=NO

| bond | radicals formed | bond dissociation enthalpy (kcal/mol) |
| --- | --- | --- |
| C-C | [CH3] (methyl radical) + O=[C]OC(CCc1ccccc1)=NO | 94.9 |
| C-O | C[C]=O (acetyl radical) + [O]C(CCc1ccccc1)=NO | 66.2 |
| C-O | CC([O])=O + ON=[C]CCc1ccccc1 | 94.8 |
| C-C | CC(=O)O[C]=NO + [CH2]Cc1ccccc1 | 104.4 |
| C-C | [CH2]C(=NO)OC(C)=O + [CH2]c1ccccc1 (benzyl radical) | 66.8 |
| C-C | [CH2]CC(=NO)OC(C)=O + [c]1ccccc1 (phenyl radical) | 104.1 |
| N-O | CC(=O)OC(=[N])CCc1ccccc1 + [OH] (hydroxyl radical) | 64.3 |
| C-H | [CH2]C(=O)OC(CCc1ccccc1)=NO + [H] (hydrogen atom) | 99.2 |
| C-H | CC(=O)OC([CH]Cc1ccccc1)=NO + [H] (hydrogen atom) | 88.1 |
| C-H | CC(=O)OC(C[CH]c1ccccc1)=NO + [H] (hydrogen atom) | 89.9 |
| C-H | CC(=O)OC(CCc1[c]cccc1)=NO + [H] (hydrogen atom) | 112.8 |
| C-H | CC(=O)OC(CCc1c[c]ccc1)=NO + [H] (hydrogen atom) | 112.6 |
| C-H | CC(=O)OC(CCc1cc[c]cc1)=NO + [H] (hydrogen atom) | 113.0 |
| O-H | CC(=O)OC(CCc1ccccc1)=N[O] + [H] (hydrogen atom) | 87.4 |

### CC(=O)OC(CS(C)(=O)=O)=NO

| bond | radicals formed | bond dissociation enthalpy (kcal/mol) |
| --- | --- | --- |
| C-C | [CH3] (methyl radical) + CS(=O)(=O)CC(=NO)O[C]=O | 97.9 |
| C-O | C[C]=O (acetyl radical) + CS(=O)(=O)CC([O])=NO | 69.5 |
| C-O | CC([O])=O + CS(=O)(=O)C[C]=NO | 97.8 |
| C-C | CC(=O)O[C]=NO + [CH2]S(C)(=O)=O | 105.8 |
| C-S | [CH2]C(=NO)OC(C)=O + C[S](=O)=O | 60.1 |
| C-S | CC(=O)OC(C[S](=O)=O)=NO + [CH3] (methyl radical) | 74.7 |
| N-O | CC(=O)OC(=[N])CS(C)(=O)=O + [OH] (hydroxyl radical) | 66.3 |
| C-H | [CH2]C(=O)OC(CS(C)(=O)=O)=NO + [H] (hydrogen atom) | 100.6 |
| C-H | CC(=O)OC([CH]S(C)(=O)=O)=NO + [H] (hydrogen atom) | 92.0 |
| C-H | [CH2]S(=O)(=O)CC(=NO)OC(C)=O + [H] (hydrogen atom) | 104.9 |
| O-H | CC(=O)OC(CS(C)(=O)=O)=N[O] + [H] (hydrogen atom) | 87.9 |

### CC(=O)OC(Cc1ccc(C(F)(F)F)cc1)=NO

| bond | radicals formed | bond dissociation enthalpy (kcal/mol) |
| --- | --- | --- |
| C-C | [CH3] (methyl radical) + O=[C]OC(Cc1ccc(C(F)(F)F)cc1)=NO | 95.4 |
| C-O | C[C]=O (acetyl radical) + [O]C(Cc1ccc(C(F)(F)F)cc1)=NO | 66.9 |
| C-O | CC([O])=O + ON=[C]Cc1ccc(C(F)(F)F)cc1 | 95.6 |
| C-C | CC(=O)O[C]=NO + [CH2]c1ccc(C(F)(F)F)cc1 | 90.9 |
| C-C | [CH2]C(=NO)OC(C)=O + FC(F)(F)c1cc[c]cc1 | 91.7 |
| C-C | CC(=O)OC(Cc1cc[c]cc1)=NO + F[C](F)F | 111.0 |
| C-F | CC(=O)OC(Cc1ccc([C](F)F)cc1)=NO + [F] (fluorine atom) | 119.5 |
| N-O | CC(=O)OC(=[N])Cc1ccc(C(F)(F)F)cc1 + [OH] (hydroxyl radical) | 64.7 |
| C-H | [CH2]C(=O)OC(Cc1ccc(C(F)(F)F)cc1)=NO + [H] (hydrogen atom) | 99.0 |
| C-H | CC(=O)OC([CH]c1ccc(C(F)(F)F)cc1)=NO + [H] (hydrogen atom) | 82.9 |
| C-H | CC(=O)OC(Cc1[c]cc(C(F)(F)F)cc1)=NO + [H] (hydrogen atom) | 113.9 |
| C-H | CC(=O)OC(Cc1c[c]c(C(F)(F)F)cc1)=NO + [H] (hydrogen atom) | 114.2 |
| O-H | CC(=O)OC(Cc1ccc(C(F)(F)F)cc1)=N[O] + [H] (hydrogen atom) | 88.0 |

### CC(=O)OCC(=NO)C(N)=O

| bond | radicals formed | bond dissociation enthalpy (kcal/mol) |
| --- | --- | --- |
| C-C | [CH3] (methyl radical) + NC(=O)C(CO[C]=O)=NO | 94.5 |
| C-O | C[C]=O (acetyl radical) + NC(=O)C(C[O])=NO | 99.4 |
| C-O | CC([O])=O + [CH2]C(=NO)C(N)=O | 71.5 |
| C-C | [CH2]OC(C)=O + NC(=O)[C]=NO | 97.0 |
| N-O | CC(=O)OCC(=[N])C(N)=O + [OH] (hydroxyl radical) | 61.4 |
| C-C | CC(=O)OC[C]=NO + N[C]=O | 93.5 |
| C-N | CC(=O)OCC([C]=O)=NO + [NH2] (amino radical) | 101.4 |
| C-H | [CH2]C(=O)OCC(=NO)C(N)=O + [H] (hydrogen atom) | 98.6 |
| C-H | CC(=O)O[CH]C(=NO)C(N)=O + [H] (hydrogen atom) | 87.8 |
| O-H | CC(=O)OCC(=N[O])C(N)=O + [H] (hydrogen atom) | 83.2 |
| N-H | CC(=O)OCC(=NO)C([NH])=O + [H] (hydrogen atom) | 115.7 |